# Bonds broken and formed (calculated, gas phase, 298.15 K, bond dissociation enthalpies in kJ/mol, machine-learned potential, ±2 kJ/mol)

NCCC(N)CCc1ccccc1 + F (hydrogen fluoride) → NCCC(N)CF + Cc1ccccc1 (toluene): ΔH 46.0 kJ/mol
  broken: C-C in NCCC(N)CCc1ccccc1 326.6, F-H in F (hydrogen fluoride) 570.3
  formed: C-F in NCCC(N)CF 476.2, C-H in Cc1ccccc1 (toluene) 374.7

NCCC(N)CS + S (hydrogen sulfide) → NS + NCCCCS: ΔH 51.6 kJ/mol
  broken: N-C in NCCC(N)CS 359.0, S-H in S (hydrogen sulfide) 380.5
  formed: N-S in NS 278.6, C-H in NCCCCS 409.3

NCCC(N)C[N+](=O)[O-] + Cl (hydrogen chloride) → NCCC(N)Cl + C[N+](=O)[O-] (nitromethane): ΔH 14.0 kJ/mol
  broken: C-C in NCCC(N)C[N+](=O)[O-] 356.7, Cl-H in Cl (hydrogen chloride) 431.1
  formed: C-Cl in NCCC(N)Cl 351.1, C-H in C[N+](=O)[O-] (nitromethane) 422.7